Computed proton affinities (isolated molecules, 298.15 K, ±1.8 kJ/mol):

**CC(C)CSCF**

| ion formed | atom | proton affinity (kJ/mol) |
| --- | --- | --- |
| CC(C)C[SH+]CF | S | 811.3 |

**CC(C)CSCN**

| ion formed | atom | proton affinity (kJ/mol) |
| --- | --- | --- |
| CC(C)CSC[NH3+] | N | 903.5 |
| CC(C)C[SH+]CN | S | 862.5 |

**CC(C)CSCN(C)C**

| ion formed | atom | proton affinity (kJ/mol) |
| --- | --- | --- |
| CC(C)CSC[NH+](C)C | N | 954.6 |